## Calculated isomers (gas phase, 298.15 K)

### C11H14N8S (±0.9 kcal/mol)

isomer                                          relative enthalpy (kcal/mol)
c1cc([C@@H](/N=N/[C@@H]2CCCSC2)c2nnc[nH]2)nnn1  0.0
CSc1nn(C#C[C@@H]2CNCN2)c2cnc(NN)nc12            11.2

### C7H11NO2S (±0.2 kcal/mol)

isomer                relative enthalpy (kcal/mol)
CSCC(=O)/C=C/NC(C)=O  5.9
CSCC(=O)/C=C\NC(C)=O  0.0